**Bond lengths and angles of CC[C@H]1CCC(=O)[C@H](S(C)(=O)=O)C1, computed (isolated molecules, atoms numbered as in the SMILES, hydrogens last)**

bond: length (Å)
- C1-C2: 1.522
- C2-C3: 1.531
- C3-C4: 1.541
- C4-C5: 1.543
- C5-C6: 1.499
- C6=O7: 1.212
- C6-C8: 1.527
- C8-S9: 1.793
- S9-C10: 1.762
- S9=O11: 1.434
- S9=O12: 1.437
- C8-C13: 1.532
- C13-C3: 1.530
- C1-H14: 1.091
- C1-H15: 1.089
- C1-H16: 1.090
- C2-H17: 1.095
- C2-H18: 1.092
- C3-H19: 1.092
- C4-H20: 1.091
- C4-H21: 1.089
- C5-H22: 1.087
- C5-H23: 1.093
- C8-H24: 1.091
- C10-H25: 1.086
- C10-H26: 1.088
- C10-H27: 1.085
- C13-H28: 1.092
- C13-H29: 1.087

angle: value (degrees)
- C1-C2-C3: 114.0
- C2-C3-C4: 110.9
- C2-C3-C13: 112.6
- C4-C3-C13: 109.9
- C3-C4-C5: 113.3
- C4-C5-C6: 111.8
- C5-C6-O7: 124.7
- C5-C6-C8: 114.3
- O7-C6-C8: 120.9
- C6-C8-S9: 109.5
- C6-C8-C13: 112.1
- S9-C8-C13: 108.0
- C8-S9-C10: 104.6
- C8-S9-O11: 107.3